**Calculated enthalpies of isomers (isolated molecules, 298.15 K)**

**C10H15NO2 (±0.02 eV)**

isomer                                      enthalpy above the lowest of these (eV)
COC(C)(Cc1ccncc1)OC                         0.000
C=C[C@@H](N/C=C\C(=O)O)C1CCC1               0.297
C#C[C@@H]1CCCCCO[C@@H]1C(N)=O               0.827
C=CC/C=C\O[C@@H](C=C)NC(C)=O                0.888
C#C[C@@H]1CCC[C@@H]1[C@@H](C)C[N+](=O)[O-]  3.352

**C12H13ClN4O (±0.012 eV)**

isomer                                          enthalpy above the lowest of these (eV)
N#C[C@@H]1CN[C@H](NC(=O)c2ccccn2)[C@H](Cl)C1    0.000
N#C[C@@H]1CN[C@H](NC(=O)c2ccccn2)[C@@H](Cl)C1   0.064
N#C[C@@H]1CN[C@@H](NC(=O)c2ccccn2)[C@@H](Cl)C1  0.071
N#C[C@@H]1CN[C@@H](NC(=O)c2ccccn2)[C@H](Cl)C1   0.189

**C13H24N2S (±0.03 eV)**

isomer                                          enthalpy above the lowest of these (eV)
C1CC[C@@H]2CC(CN[C@H]3CNCS3)C[C@H]2C1           0.000
C1CS[C@@H]2C[C@@H]3NCCC[C@@H]3NCC[C@H]2C1       0.143
C1CC[C@@]23NCCC[C@@H]2NCC[C@H]3CSC1             0.234
C1CNCC[C@@H]2[C@H](C1)CS[C@@H]1CNCC[C@@H]21     0.295
C1CC[C@@]23CCNCC[C@H]2CSC[C@H]3NC1              0.438
C1CC[C@@H]2CCCC[C@@H]3NCN[C@H]3[C@H]2SC1        0.478
C=C[C@@]1(SC)N[C@@H](CN)[C@@H]2CCCCC[C@H]21     0.546
CC[C@@H]1CNC[C@H](CC)[C@@H]2[C@H]3NCS[C@@]23C1  1.351

**C9H15NOS (±0.01 eV)**

isomer                        enthalpy above the lowest of these (eV)
C=C[C@@H](S/C=C/N(C)C)C(C)=O  0.000
C=C[C@@H](S/C=C\N(C)C)C(C)=O  0.211

**C15H15N (±0.011 eV)**

isomer                      enthalpy above the lowest of these (eV)
N#CC/C=C/C=C/C=C/Cc1ccccc1  0.000
N#CC/C=C/C=C\C=C\Cc1ccccc1  0.045
N#CC/C=C/C=C/C=C\Cc1ccccc1  0.059
N#CC/C=C/C=C\C=C/Cc1ccccc1  0.124

**C11H11NO2S (±0.011 eV)**

isomer                             enthalpy above the lowest of these (eV)
C=C/C=C(\C(=O)c1ccncc1)[S@@](C)=O  0.000
C=C/C=C(/C(=O)c1ccncc1)[S@@](C)=O  0.046

**C4H10NOP (±0.014 eV)**

isomer           enthalpy above the lowest of these (eV)
CC[P@@H]NC(C)=O  0.000
CP(C)CCN=O       2.845

**C12H10FNO2 (±0.011 eV)**

isomer                                        enthalpy above the lowest of these (eV)
O=[N+]([O-])c1ccc([C@H]2C=C[C@@H](F)C=C2)cc1  0.000
O=[N+]([O-])c1ccc([C@H]2C=C[C@H](F)C=C2)cc1   0.008